**Conformers (computed, gas phase, atoms numbered as in the SMILES, hydrogens last, ±0.4 kJ/mol)**

CO[C@]12CC[C@H]1[C@@H]1[C@H](N)CCN[C@H]1[C@]2(N)C(=O)Nc1ncc(S)[nH]1

conformer: shape, relative energy (kJ/mol)
- 1: C1-O2-C3-C4 66°; C7-C8-N9-H35 168°; C13-C14-N15-H43 -38°; C13-C14-C16-O17 125°; C14-C16-N18-C19 -179°; C6 on C7 equatorial; N9 on C8 axial; C14 on C13 equatorial; hydrogen bond N18-H···O2 2.01 Å; hydrogen bond N24-H···O17 2.06 Å, 0.00
- 2: C1-O2-C3-C4 68°; C7-C8-N9-H35 -175°; C13-C14-N15-H43 -42°; C13-C14-C16-O17 28°; C14-C16-N18-C19 -177°; C6 on C7 equatorial; N9 on C8 axial; C14 on C13 equatorial; hydrogen bond N12-H···O17 2.27 Å; hydrogen bond N24-H···O17 2.06 Å, 2.36
- 3: C1-O2-C3-C4 137°; C7-C8-N9-H35 67°; C13-C14-N15-H43 -44°; C13-C14-C16-O17 -25°; C14-C16-N18-C19 175°; C6 on C7 equatorial; N9 on C8 axial; C14 on C13 equatorial; hydrogen bond N24-H···O17 2.06 Å, 5.95
- 4: C1-O2-C3-C4 -62°; C7-C8-N9-H35 -168°; C13-C14-N15-H43 -50°; C13-C14-C16-O17 114°; C14-C16-N18-C19 -178°; hydrogen bond N15-H···N12 2.24 Å; hydrogen bond N18-H···O2 2.12 Å; hydrogen bond N24-H···O17 2.05 Å, 20.61
- 5: C1-O2-C3-C4 123°; C7-C8-N9-H35 178°; C13-C14-N15-H43 104°; C13-C14-C16-O17 -40°; C14-C16-N18-C19 179°; hydrogen bond N15-H···N12 2.15 Å; hydrogen bond N18-H···N15 2.07 Å; hydrogen bond N24-H···O17 2.06 Å, 24.62

CC(=O)COC(=O)/C=C/c1ccc(N)cc1

- 1: C1-C2-C4-O5 3°; C2-C4-O5-C6 -83°; C4-O5-C6-O7 3°; O5-C6-C8-C9 -180°; C8-C9-C10-C11 -2°, 0.00
- 2: C1-C2-C4-O5 -4°; C2-C4-O5-C6 -79°; C4-O5-C6-O7 2°; O5-C6-C8-C9 -178°; C8-C9-C10-C11 -178°, 0.03
- 3: C1-C2-C4-O5 -167°; C2-C4-O5-C6 71°; C4-O5-C6-O7 4°; O5-C6-C8-C9 -179°; C8-C9-C10-C11 179°, 1.22
- 4: C1-C2-C4-O5 171°; C2-C4-O5-C6 -72°; C4-O5-C6-O7 -6°; O5-C6-C8-C9 -6°; C8-C9-C10-C11 176°, 3.91

N#Cc1ccc(COC[N+](=O)[O-])cc1

- 1: C5-C6-C7-O8 -54°; C6-C7-O8-C9 162°; C7-O8-C9-N10 -79°; O8-C9-N10-O11 -1°, 0.00
- 2: C5-C6-C7-O8 -132°; C6-C7-O8-C9 -166°; C7-O8-C9-N10 -76°; O8-C9-N10-O11 179°, 2.74
- 3: C5-C6-C7-O8 -74°; C6-C7-O8-C9 -69°; C7-O8-C9-N10 87°; O8-C9-N10-O11 -160°, 6.10

CCN1CCO[C@H](C=O)C1

- 1: C1-C2-N3-C4 -171°; O6-C7-C8-O9 -168°; C2 on N3 equatorial; C8 on C7 equatorial, 0.00
- 2: C1-C2-N3-C4 -67°; O6-C7-C8-O9 -167°; C2 on N3 equatorial; C8 on C7 equatorial, 0.26
- 3: C1-C2-N3-C4 64°; O6-C7-C8-O9 -166°; C2 on N3 equatorial; C8 on C7 equatorial, 5.30
- 4: C1-C2-N3-C4 -172°; O6-C7-C8-O9 -3°; C2 on N3 equatorial; C8 on C7 equatorial, 11.14
- 5: C1-C2-N3-C4 63°; O6-C7-C8-O9 -3°; C2 on N3 equatorial; C8 on C7 equatorial, 16.33

C1CC[C@]23CCCC[C@H]2CNC[C@@H]3COC1

- 1: differs in other angles, 0.00
- 2: C3 on C4 axial; C13 on C4 equatorial; C10 on C9 axial; C3 on C4 equatorial; C5 on C4 axial; C8 on C9 equatorial; C14 on C13 axial, 3.69
- 3: differs in other angles, 15.01
- 4: differs in other angles, 15.53
- 5: differs in other angles, 16.80

C1CC[C@]23CCCC[C@@H]2CNC[C@@H]3COC1

- 1: C3 on C4 axial; C13 on C4 equatorial; C10 on C9 equatorial; C3 on C4 axial; C5 on C4 equatorial; C8 on C9 equatorial; C14 on C13 equatorial, 0.00
- 2: C3 on C4 axial; C13 on C4 equatorial; C10 on C9 equatorial; C3 on C4 axial; C5 on C4 equatorial; C8 on C9 equatorial; C14 on C13 equatorial, 4.52
- 3: differs in other angles, 6.47